Geometry (computed, gas phase, Å, at the energy minimum)

C#Cc1cc(C#N)c(N)cn1, C8H5N3:

16
C#Cc1cc(C#N)c(N)cn1 C8H5N3
C 2.138 -3.386 0.704
C 1.501 -2.414 0.383
C 0.742 -1.249 0.039
C 0.310 -0.375 1.029
C -0.423 0.751 0.663
C -0.883 1.694 1.634
N -1.280 2.508 2.358
C -0.711 0.980 -0.688
N -1.477 2.039 -1.102
C -0.222 0.030 -1.602
N 0.475 -1.040 -1.265
H 2.699 -4.246 0.973
H 0.542 -0.564 2.066
H -1.588 2.808 -0.464
H -1.403 2.302 -2.068
H -0.422 0.163 -2.659

Rotational constants (GHz): 2.260, 0.776, 0.578

N#CBCc1ccc(N)cc1, C8H9BN2:

20
N#CBCc1ccc(N)cc1 C8H9BN2
N -0.655 3.554 1.561
C -0.549 2.434 1.844
B -0.437 0.949 2.262
C -1.543 -0.052 1.859
C -0.709 -0.280 0.605
C 0.338 -1.211 0.595
C 1.115 -1.407 -0.533
C 0.884 -0.654 -1.689
N 1.626 -0.879 -2.836
C -0.145 0.294 -1.683
C -0.917 0.483 -0.552
H 0.532 0.606 2.852
H -1.618 -0.956 2.452
H -2.519 0.353 1.615
H 0.533 -1.795 1.485
H 1.909 -2.142 -0.523
H 1.653 -0.117 -3.491
H 2.528 -1.299 -2.694
H -0.332 0.885 -2.570
H -1.695 1.234 -0.559

Rotational constants (GHz): 2.152, 0.718, 0.614

CC(=O)O/C=C(\C)[S@](C)=O, C6H10O3S:

20
CC(=O)O/C=C(\C)[S@](C)=O C6H10O3S
C -0.515 -1.624 3.418
C -1.176 -0.902 2.288
O -2.348 -0.698 2.159
O -0.233 -0.486 1.384
C -0.688 0.218 0.295
C 0.177 0.657 -0.618
C 1.664 0.527 -0.572
S -0.565 1.581 -1.945
C -0.042 0.499 -3.283
O 0.223 2.826 -2.110
H 0.160 -0.944 3.934
H 0.080 -2.448 3.030
H -1.271 -1.991 4.102
H -1.755 0.376 0.250
H 2.117 1.438 -0.962
H 2.001 0.369 0.449
H 2.006 -0.314 -1.177
H 1.046 0.470 -3.305
H -0.464 -0.493 -3.135
H -0.417 0.940 -4.203

Rotational constants (GHz): 2.730, 0.500, 0.470

CNC[Si](C)(C)c1ccc(CCCc2ccncc2)c(C(=O)O)c1, C19H26N2O2Si:

50
CNC[Si](C)(C)c1ccc(CCCc2ccncc2)c(C(=O)O)c1 C19H26N2O2Si
C 1.123 -4.425 0.267
N 1.398 -2.997 0.232
C 2.234 -2.561 1.347
Si 2.520 -0.700 1.336
C 3.523 -0.190 -0.147
C 3.384 -0.227 2.924
C 0.836 0.122 1.248
C -0.308 -0.471 1.790
C -1.561 0.112 1.643
C -1.742 1.321 0.972
C -3.157 1.809 0.781
C -3.690 1.716 -0.657
C -3.389 0.398 -1.380
C -1.993 0.306 -1.943
C -1.470 1.309 -2.760
C -0.170 1.196 -3.234
N 0.639 0.166 -2.964
C 0.127 -0.805 -2.204
C -1.163 -0.780 -1.684
C -0.588 1.965 0.485
C -0.663 3.295 -0.168
O -1.658 3.969 -0.298
O 0.534 3.731 -0.616
C 0.662 1.352 0.608
H 0.430 -4.687 -0.532
H 0.702 -4.761 1.224
H 2.051 -4.971 0.101
H 0.523 -2.488 0.257
H 1.840 -2.885 2.326
H 3.212 -3.044 1.251
H 4.476 -0.719 -0.161
H 3.740 0.880 -0.134
H 2.994 -0.413 -1.075
H 2.775 -0.480 3.792
H 3.578 0.846 2.954
H 4.341 -0.743 3.021
H -0.232 -1.415 2.320
H -2.431 -0.389 2.048
H -3.792 1.195 1.423
H -3.252 2.841 1.111
H -4.772 1.850 -0.610
H -3.301 2.549 -1.238
H -4.095 0.289 -2.207
H -3.560 -0.449 -0.711
H -2.056 2.181 -3.016
H 0.249 1.976 -3.858
H 0.785 -1.637 -1.982
H -1.510 -1.594 -1.060
H 0.363 4.599 -1.000
H 1.515 1.856 0.176

Rotational constants (GHz): 0.331, 0.178, 0.164